## Enthalpies of isomers (computed, gas phase, 298.15 K)

### C12H18ClNO6S (±0.3 kcal/mol)

isomer	relative enthalpy (kcal/mol)
CC[C@]1(OCOc2cc(Cl)oc2[C@@H](O)S(C)(=O)=O)CCN1	0.2
CC[C@]1(OCOc2cc(Cl)oc2[C@H](O)S(C)(=O)=O)CCN1	0.0

### C5H5F3O3 (±0.5 kcal/mol)

isomer	relative enthalpy (kcal/mol)
O=C(O)[C@H](O)/C=C/C(F)(F)F	6.8
O=C1OCC[C@H]1OC(F)(F)F	5.5
CC(=O)CC(=O)OC(F)(F)F	0.0

### C7H7Cl (±0.4 kcal/mol)

isomer	relative enthalpy (kcal/mol)
C#CCC=C=CCCl	50.4
CC#CCC=C=CCl	49.0
CC#CC=C=CCCl	45.0
ClC1C=CC=CC=C1	0.0

### C10H8N2O2 (±0.2 kcal/mol)

isomer	relative enthalpy (kcal/mol)
N#Cc1ccc(C/N=C\C(=O)O)cc1	3.5
N#Cc1ccc(C/N=C/C(=O)O)cc1	0.0

### C5H9NO3 (±0.4 kcal/mol)

isomer	relative enthalpy (kcal/mol)
O=[N+]([O-])C1CCOCC1	88.2
O=[N+]([O-])[C@H]1CCCCO1	85.4
C[C@H]1CO[C@H]([N+](=O)[O-])C1	85.3
C[C@H](N[C@H]1CO1)C(=O)O	39.7
NC(=O)[C@H]1C[C@@H](O)CO1	17.0
N[C@H]1C[C@H](C(=O)O)CO1	12.9
NC(=O)[C@H]1CO[C@@H](O)C1	10.6
CC[C@H](NC=O)C(=O)O	0.0

### C4H7NO (±0.16 kcal/mol)

isomer	relative enthalpy (kcal/mol)
N=C/C=C\CO	0.7
N=C/C=C/CO	0.0